Computed bond dissociation enthalpy by substituent (gas phase, 298.15 K, ±0.5 kcal/mol)

substituent	molecule	product	bond dissociation enthalpy (kcal/mol)
tert-butyl	CC(C)(C)c1cscc1Cl	CC(C)(C)c1cs[c]c1Cl + [H]	119.1
benzyl	Clc1cscc1Cc1ccccc1	Clc1[c]scc1Cc1ccccc1 + [H]	119.2
acetyl	CC(=O)c1cscc1Cl	CC(=O)c1cs[c]c1Cl + [H]	119.3
methoxy	COc1cscc1Cl	COc1cs[c]c1Cl + [H]	119.3
phenyl	Clc1cscc1-c1ccccc1	Clc1[c]scc1-c1ccccc1 + [H]	119.3
methyl	Cc1cscc1Cl	Cc1cs[c]c1Cl + [H]	119.4
isopropyl	CC(C)c1cscc1Cl	CC(C)c1cs[c]c1Cl + [H]	119.4
amino	Nc1cscc1Cl	Nc1cs[c]c1Cl + [H]	119.4
hydroxymethyl	OCc1cscc1Cl	OCc1cs[c]c1Cl + [H]	119.5
acetoxy	CC(=O)Oc1cscc1Cl	CC(=O)Oc1cs[c]c1Cl + [H]	119.6
ethynyl	C#Cc1cscc1Cl	C#Cc1cs[c]c1Cl + [H]	119.7
nitro	O=[N+]([O-])c1cscc1Cl	O=[N+]([O-])c1cs[c]c1Cl + [H]	119.9

substituent	molecule	product	bond dissociation enthalpy (kcal/mol)
carbamoyl	NC(=O)c1ccc(O)cc1	NC(=O)c1[c]cc(O)cc1 + [H]	110.8
dimethylamino	CN(C)c1ccc(O)cc1	CN(C)c1[c]cc(O)cc1 + [H]	111.3
isopropyl	CC(C)c1ccc(O)cc1	CC(C)c1[c]cc(O)cc1 + [H]	112.0
ethyl	CCc1ccc(O)cc1	CCc1[c]cc(O)cc1 + [H]	112.5
benzyl	Oc1ccc(Cc2ccccc2)cc1	Oc1c[c]c(Cc2ccccc2)cc1 + [H]	112.6
H	Oc1ccccc1	Oc1c[c]ccc1 + [H]	112.6
hydroxymethyl	OCc1ccc(O)cc1	OCc1[c]cc(O)cc1 + [H]	112.7
hydroxy	Oc1ccc(O)cc1	Oc1[c]cc(O)cc1 + [H]	113.2
methoxycarbonyl	COC(=O)c1ccc(O)cc1	COC(=O)c1[c]cc(O)cc1 + [H]	113.7
carboxy	O=C(O)c1ccc(O)cc1	O=C(O)c1[c]cc(O)cc1 + [H]	113.9
methylsulfonyl	CS(=O)(=O)c1ccc(O)cc1	CS(=O)(=O)c1[c]cc(O)cc1 + [H]	114.5
cyano	N#Cc1ccc(O)cc1	N#Cc1[c]cc(O)cc1 + [H]	114.5